**Conformers, computed (gas phase, atoms numbered as in the SMILES, hydrogens last, machine-learned potential, ±0.1 kcal/mol)**

C[C@@H]1CCC[C@@H](NC(=O)c2cnccn2)[C@H](C(F)(F)F)NC1

conformer: shape | relative energy (kcal/mol)
1: C5-C6-N7-C8 69°; C6-N7-C8-O9 1°; N7-C8-C10-C11 -179°; C6-C16-C17-F18 -53° | 0.00
2: C5-C6-N7-C8 -116°; C6-N7-C8-O9 -1°; N7-C8-C10-C11 179°; C6-C16-C17-F18 -66° | 0.18
3: C5-C6-N7-C8 63°; C6-N7-C8-O9 -4°; N7-C8-C10-C11 179°; C6-C16-C17-F18 -170° | 1.04
4: C5-C6-N7-C8 -117°; C6-N7-C8-O9 2°; N7-C8-C10-C11 179°; C6-C16-C17-F18 67° | 1.04
5: C5-C6-N7-C8 -88°; C6-N7-C8-O9 -2°; N7-C8-C10-C11 176°; C6-C16-C17-F18 70° | 1.05

C[C@@H]1CCC[C@H](NC(=O)c2cnccn2)[C@@H](C(F)(F)F)NC1

1: C5-C6-N7-C8 77°; C6-N7-C8-O9 0°; N7-C8-C10-C11 -179°; C6-C16-C17-F18 168° | 0.00
2: C5-C6-N7-C8 111°; C6-N7-C8-O9 0°; N7-C8-C10-C11 -179°; C6-C16-C17-F18 170° | 0.36
3: C5-C6-N7-C8 82°; C6-N7-C8-O9 0°; N7-C8-C10-C11 -178°; C6-C16-C17-F18 171° | 0.56
4: C5-C6-N7-C8 -63°; C6-N7-C8-O9 3°; N7-C8-C10-C11 -179°; C6-C16-C17-F18 -72° | 0.89
5: C5-C6-N7-C8 157°; C6-N7-C8-O9 3°; N7-C8-C10-C11 -179°; C6-C16-C17-F18 177° | 2.11